**Geometry and vibrations of CC(=O)/C=C/C=C\C=C\P(C)C, C10H15OP, calculated (gas phase, Å, at the energy minimum)**

27
CC(=O)/C=C/C=C\C=C\P(C)C
H 3.9047 1.6049 0.2742
H 4.4185 0.4911 1.5582
H 4.7618 -2.3393 0.0611
H -2.6440 1.3769 -2.8264
C -4.3362 0.8934 -1.5925
H -0.3392 0.0377 2.6723
C 4.2620 0.5984 0.4837
H -3.0398 -0.3377 -2.7879
O -5.5141 1.1804 -1.7062
H -2.6009 0.5140 2.1364
H 3.1559 -3.0006 0.3726
C 0.4583 -0.1343 0.6771
H 5.2153 0.4621 -0.0265
C -3.7420 0.7671 -0.2480
C 1.7274 -0.3785 1.0487
H -4.4304 0.9380 0.5710
H 0.2330 -0.0982 -0.3824
H 1.9663 -0.4185 2.1113
C -3.4683 0.6641 -2.8056
C -0.6146 0.0888 1.6253
H -4.0759 0.7851 -3.6961
H 3.9800 -2.0519 1.6276
H -1.7868 0.3074 -0.8517
P 3.0544 -0.6312 -0.1600
C -1.9038 0.3599 1.3216
C 3.8088 -2.1490 0.5544
C -2.4505 0.4700 -0.0122

Harmonic vibrations (cm^-1): 21, 39, 45, 73, 124, 136, 146, 172, 186, 195, 198, 212, 262, 295, 298, 335, 387, 446, 507, 533, 579, 652, 688, 722, 765, 806, 827, 842, 849, 878, 894, 928, 968, 969, 1003, 1003, 1022, 1047, 1049, 1162, 1213, 1261, 1284, 1289, 1310, 1314, 1329, 1352, 1398, 1439, 1467, 1467, 1476, 1479, 1482, 1489, 1597, 1654, 1669, 1728, 3025, 3027, 3047, 3091, 3113, 3113, 3118, 3131, 3131, 3152, 3163, 3167, 3173, 3174, 3188
Zero-point energy: 139.8 kcal/mol
Entropy at 298.15 K (vibrations below 60 cm^-1 counted as 60): 518.4 J/(mol K)
Rotational constants (GHz): 1.857, 0.223, 0.210